Relaxed molecules, computed positions (bohr). Atoms in the order of the SMILES, hydrogens last

## SCC=C=CBr

S1: at (3.975, 1.707, -2.671)
C2: at (0.863, 0.255, -2.631)
C3: at (0.517, -1.417, -0.376)
C4: at (-1.203, -1.004, 1.354)
C5: at (-2.897, -0.545, 3.074)
Br6: at (-2.197, 1.546, 5.899)
H7: at (3.737, 2.902, -0.457)
H8: at (-0.596, 1.696, -2.714)
H9: at (0.791, -0.849, -4.367)
H10: at (1.804, -2.998, -0.172)
H11: at (-4.793, -1.293, 3.062)

## N#CCC(=O)C[C@@H](O)C=O

N1: at (5.537, -4.164, -1.330)
C2: at (4.838, -2.347, -0.340)
C3: at (3.866, -0.090, 0.913)
C4: at (1.037, -0.226, 1.417)
O5: at (0.200, 0.601, 3.380)
C6: at (-0.647, -1.332, -0.600)
C7: at (-3.126, 0.113, -0.779)
O8: at (-4.658, -0.093, 1.392)
C9: at (-2.635, 2.888, -1.334)
O10: at (-0.560, 3.731, -1.782)
H11: at (4.159, 1.538, -0.324)
H12: at (4.849, 0.238, 2.685)
H13: at (-1.040, -3.296, -0.102)
H14: at (0.321, -1.332, -2.416)
H15: at (-4.243, -0.639, -2.344)
H16: at (-3.582, 0.297, 2.813)
H17: at (-4.316, 4.112, -1.252)

C7 [C@@H]: H15, O8, C9 clockwise seen from C6

## CP(C)[C@@H]1CCC=C1c1ccc([N+](=O)[O-])cc1

C1: at (1.381, -1.830, 3.847)
P2: at (0.053, -4.311, 1.814)
C3: at (-2.352, -5.516, 4.013)
C4: at (-2.061, -2.444, -0.299)
C5: at (-3.369, -4.243, -2.182)
C6: at (-1.585, -4.339, -4.473)
C7: at (-0.253, -1.838, -4.310)
C8: at (-0.536, -0.757, -2.034)
C9: at (0.521, 1.700, -1.279)
C10: at (2.840, 2.526, -2.250)
C11: at (3.829, 4.859, -1.591)
C12: at (2.477, 6.369, 0.072)
N13: at (3.512, 8.837, 0.788)
O14: at (2.289, 10.122, 2.268)
O15: at (5.536, 9.458, -0.134)
C16: at (0.180, 5.616, 1.081)
C17: at (-0.777, 3.274, 0.400)
H18: at (2.773, -0.719, 2.819)
H19: at (2.337, -2.743, 5.428)
H20: at (-0.071, -0.566, 4.592)
H21: at (-1.417, -6.505, 5.558)
H22: at (-3.502, -3.994, 4.797)
H23: at (-3.580, -6.864, 3.058)
H24: at (-3.419, -1.406, 0.861)
H25: at (-5.168, -3.417, -2.752)
H26: at (-3.750, -6.106, -1.392)
H27: at (-2.595, -4.595, -6.249)
H28: at (-0.226, -5.885, -4.309)
H29: at (0.807, -1.024, -5.856)
H30: at (3.893, 1.304, -3.504)
H31: at (5.619, 5.510, -2.317)
H32: at (-0.812, 6.849, 2.363)
H33: at (-2.573, 2.674, 1.169)

## CC[C@@H]1CC[C@@H]1SC

C1: at (0.493, 0.586, 4.965)
C2: at (-0.593, -0.245, 2.433)
C3: at (0.995, 0.683, 0.235)
C4: at (0.637, 3.536, -0.337)
C5: at (-1.273, 2.829, -2.430)
C6: at (-0.125, 0.155, -2.435)
S7: at (-2.297, -2.386, -2.978)
C8: at (-0.096, -4.982, -2.936)
H9: at (0.627, 2.637, 5.084)
H10: at (-0.680, -0.058, 6.529)
H11: at (2.387, -0.180, 5.236)
H12: at (-2.529, 0.447, 2.230)
H13: at (-0.722, -2.303, 2.365)
H14: at (2.947, 0.064, 0.481)
H15: at (-0.057, 4.703, 1.208)
H16: at (2.338, 4.392, -1.114)
H17: at (-3.204, 2.808, -1.716)
H18: at (-1.220, 3.873, -4.197)
H19: at (1.393, 0.028, -3.826)
H20: at (1.286, -4.786, -4.446)
H21: at (-1.174, -6.707, -3.229)
H22: at (0.868, -5.098, -1.122)

## CS/C=C/C=C\C=C/B(O)O

C1: at (-3.241, 0.614, 9.494)
S2: at (-3.584, 2.240, 6.523)
C3: at (-1.032, 0.959, 4.890)
C4: at (-0.941, 0.780, 2.354)
C5: at (1.293, -0.102, 1.054)
C6: at (1.603, -0.359, -1.472)
C7: at (-0.302, 0.227, -3.346)
C8: at (-0.042, -0.031, -5.874)
B9: at (2.293, -0.989, -7.387)
O10: at (4.496, -1.661, -6.235)
O11: at (2.223, -1.195, -9.969)
H12: at (-1.374, 0.947, 10.284)
H13: at (-3.569, -1.401, 9.270)
H14: at (-4.651, 1.396, 10.768)
H15: at (0.581, 0.401, 6.026)
H16: at (-2.588, 1.323, 1.270)
H17: at (2.871, -0.610, 2.258)
H18: at (3.393, -1.055, -2.162)
H19: at (-2.094, 0.927, -2.640)
H20: at (-1.692, 0.502, -6.975)
H21: at (5.726, -2.204, -7.452)
H22: at (0.636, -0.703, -10.682)

C3=C4 E: S2 and C5 on opposite sides
C5=C6 Z: C4 and C7 on the same side
C7=C8 Z: C6 and B9 on the same side

## C#CC/C(O)=C\C(=O)CC=O

C1: at (2.193, 7.926, -0.689)
C2: at (1.639, 5.832, 0.019)
C3: at (0.976, 3.242, 0.699)
C4: at (0.840, 1.530, -1.587)
O5: at (1.277, 2.567, -3.853)
C6: at (0.303, -0.965, -1.483)
C7: at (-0.200, -2.298, 0.863)
O8: at (-0.217, -1.304, 2.954)
C9: at (-0.785, -5.100, 0.667)
C10: at (-3.357, -5.637, 1.794)
O11: at (-4.888, -7.011, 0.821)
H12: at (2.676, 9.797, -1.236)
H13: at (2.332, 2.467, 2.039)
H14: at (-0.832, 3.189, 1.681)
H15: at (1.642, 4.345, -3.633)
H16: at (0.252, -2.000, -3.238)
H17: at (-0.709, -5.835, -1.249)
H18: at (0.604, -6.079, 1.837)
H19: at (-3.744, -4.667, 3.593)

C4=C6 E: O5 and C7 on opposite sides

## N#Cc1ccc(N(C(=O)O)[N+](=O)[O-])cc1

N1: at (-4.659, 7.213, -4.475)
C2: at (-3.601, 5.590, -3.459)
C3: at (-2.297, 3.576, -2.195)
C4: at (-3.334, 1.151, -2.191)
C5: at (-2.076, -0.792, -0.965)
C6: at (0.196, -0.288, 0.238)
N7: at (1.505, -2.305, 1.488)
C8: at (3.099, -3.935, -0.002)
O9: at (3.267, -3.498, -2.207)
O10: at (4.254, -5.775, 1.193)
N11: at (1.036, -2.560, 4.064)
O12: at (-0.394, -1.051, 4.996)
O13: at (2.103, -4.282, 5.209)
C14: at (1.252, 2.111, 0.236)
C15: at (-0.003, 4.061, -0.983)
H16: at (-5.101, 0.802, -3.148)
H17: at (-2.839, -2.686, -0.953)
H18: at (3.785, -5.713, 2.982)
H19: at (3.032, 2.444, 1.179)
H20: at (0.779, 5.945, -1.009)

## N/C=C/C=C\C(N)=O

N1: at (0.363, -4.847, -4.311)
C2: at (-0.921, -3.590, -2.432)
C3: at (-0.070, -1.533, -1.190)
C4: at (-1.656, -0.290, 0.630)
C5: at (-1.118, 1.771, 2.032)
C6: at (1.283, 3.182, 1.946)
N7: at (1.340, 5.259, 3.490)
O8: at (3.123, 2.593, 0.681)
H9: at (-0.085, -6.668, -4.582)
H10: at (2.225, -4.490, -4.440)
H11: at (-2.796, -4.320, -2.052)
H12: at (1.797, -0.782, -1.535)
H13: at (-3.514, -1.118, 0.899)
H14: at (-2.547, 2.462, 3.322)
H15: at (2.831, 6.419, 3.312)
H16: at (-0.256, 5.953, 4.231)

C2=C3 E: N1 and C4 on opposite sides
C4=C5 Z: C3 and C6 on the same side